Isomers of C12H14OS (calculated, isolated molecules, 298.15 K, from a machine-learned potential, ±0.01 eV)

| isomer | enthalpy above the lowest of these (eV) |
| --- | --- |
| C[S@@](=O)/C=C/[C@@H]1C[C@@H]1c1ccccc1 | 0.038 |
| C[S@@](=O)/C=C\[C@@H]1C[C@@H]1c1ccccc1 | 0.141 |
| C[S@@](=O)/C=C/[C@H]1C[C@H]1c1ccccc1 | 0.057 |
| C[S@@](=O)/C=C/[C@H]1C[C@@H]1c1ccccc1 | 0.000 |